**Electron affinities of radicals (computed, gas phase, 298.15 K, machine-learned potential, ±0.5 kcal/mol)**

radical,anion,electron affinity (kcal/mol)
O=C[CH]CC(=O)OC(F)(F)F,O=C[CH-]CC(=O)OC(F)(F)F,54.3
O=CC[CH]C(=O)OC(F)(F)F,O=CC[CH-]C(=O)OC(F)(F)F,65.1